Calculated conformers of CN(C)[C@H]1CC[C@@H](Br)C1 (isolated molecules, atoms numbered as in the SMILES, hydrogens last, from a machine-learned potential, ±0.4 kJ/mol):

conformer: shape; ΔE (kJ/mol)
- 1: C1-N2-C4-C5 -177°; 0.00
- 2: C1-N2-C4-C5 71°; 1.50
- 3: C1-N2-C4-C5 166°; 1.62
- 4: C1-N2-C4-C5 -166°; 5.59